# Enthalpies of isomers of C13H15NO, calculated (isolated molecules, 298.15 K, from a machine-learned potential, ±1 kJ/mol)

isomer: enthalpy above the lowest of these (kJ/mol)
- C=C/C=C(\Cc1ccccc1)C(=O)CN: 0.0
- C=C/C=C(/Cc1ccccc1)C(=O)CN: 9.0